## Bond lengths and angles (calculated, isolated molecules, atoms numbered as in the SMILES, hydrogens last)

### C=C(C)[C@H]1C(=O)NC(=O)[C@H]1Oc1ccccc1

bond	length (Å)
C1=C2	1.333
C2-C3	1.500
C2-C4	1.511
C4-C5	1.526
C5=O6	1.202
C5-N7	1.386
N7-C8	1.384
C8=O9	1.200
C8-C10	1.529
C10-O11	1.397
O11-C12	1.369
C12:C13	1.390
C13:C14	1.395
C14:C15	1.386
C15:C16	1.394
C16:C17	1.385
C10-C4	1.546
C17:C12	1.394

angle	value (degrees)
C1-C2-C3	122.8
C1-C2-C4	119.8
C3-C2-C4	117.4
C2-C4-C5	110.4
C2-C4-C10	113.0
C5-C4-C10	103.1
C4-C5-O6	127.5
C4-C5-N7	107.6
O6-C5-N7	125.0
C5-N7-C8	114.7
N7-C8-O9	126.1
N7-C8-C10	106.1
O9-C8-C10	127.8
C8-C10-O11	108.6

### C=C(C)[C@H]1C(=O)NC(=O)[C@@H]1Oc1ccccc1

bond	length (Å)
C1=C2	1.335
C2-C3	1.498
C2-C4	1.514
C4-C5	1.528
C5=O6	1.203
C5-N7	1.385
N7-C8	1.381
C8=O9	1.201
C8-C10	1.531
C10-O11	1.412
O11-C12	1.370
C12:C13	1.391
C13:C14	1.396
C14:C15	1.386
C15:C16	1.394
C16:C17	1.385
C10-C4	1.532
C17:C12	1.394

angle	value (degrees)
C1-C2-C3	122.7
C1-C2-C4	122.6
C3-C2-C4	114.6
C2-C4-C5	108.3
C2-C4-C10	116.8
C5-C4-C10	104.2
C4-C5-O6	127.6
C4-C5-N7	107.4
O6-C5-N7	125.0
C5-N7-C8	114.8
N7-C8-O9	126.1
N7-C8-C10	106.8
O9-C8-C10	127.1
C8-C10-O11	105.0

### CC(C)[C@H]1CN[C@](CO)(P(C)C)[C@H]2CC[C@@]21[N+](=O)[O-]

bond	length (Å)
C1-C2	1.527
C2-C3	1.525
C2-C4	1.535
C4-C5	1.553
C5-N6	1.475
N6-C7	1.485
C7-C8	1.529
C8-O9	1.413
C7-P10	1.887
P10-C11	1.845
P10-C12	1.835
C7-C13	1.519
C13-C14	1.544
C14-C15	1.558
C15-C16	1.556
C16-N17	1.524
N17=O18	1.222
N17-O19	1.223
C16-C4	1.525
C16-C13	1.547

angle	value (degrees)
C1-C2-C3	109.6
C1-C2-C4	110.0
C3-C2-C4	111.5
C2-C4-C5	112.6
C2-C4-C16	119.8
C5-C4-C16	106.1
C4-C5-N6	118.1
C5-N6-C7	117.7
N6-C7-C8	107.6
N6-C7-P10	105.3
N6-C7-C13	106.2
C8-C7-P10	107.5
C8-C7-C13	115.1
P10-C7-C13	114.5